Conformers of O=C(NC1CCCC1)c1ncc[nH]1, computed (isolated molecules, atoms numbered as in the SMILES, hydrogens last, machine-learned potential, ±0.004 eV)

conformer: shape | relative energy (eV)
1: O1-C2-N3-C4 1°; C2-N3-C4-C5 172°; O1-C2-C9-N10 -180° | 0.000
2: O1-C2-N3-C4 -2°; C2-N3-C4-C5 148°; O1-C2-C9-N10 179° | 0.002
3: O1-C2-N3-C4 -1°; C2-N3-C4-C5 57°; O1-C2-C9-N10 180° | 0.024
4: O1-C2-N3-C4 177°; C2-N3-C4-C5 158°; O1-C2-C9-N10 -176° | 0.189